## Calculated bonds broken and formed (gas phase, 298.15 K, bond dissociation enthalpies in kcal/mol, ±0.5 kcal/mol)

BCO + BrBr → OCBBr + Br; broken B-H in BCO 104.0, Br-Br in BrBr 46.0; formed B-Br in OCBBr 105.7, H-Br in Br 87.2; ΔH 150.0 - 192.9 = -42.9 kcal/mol

CCC1CC(C#N)CO1 + [H][H] → C + CC1CC(C#N)CO1; broken C-C in CCC1CC(C#N)CO1 91.5, H-H in [H][H] 104.1; formed C-H in C 104.7, C-H in CC1CC(C#N)CO1 103.5; ΔH 195.6 - 208.2 = -12.6 kcal/mol

N#Cc1cc(CO)on1 + CCl → C + N#Cc1cc(C(O)Cl)on1; broken H-C in N#Cc1cc(CO)on1 83.3, C-Cl in CCl 83.6; formed H-C in C 104.7, C-Cl in N#Cc1cc(C(O)Cl)on1 67.6; ΔH 166.9 - 172.3 = -5.4 kcal/mol